# Computed acidities (isolated molecules, 298.15 K, ±1.9 kJ/mol)

## N#CC1OC1[SiH3]

{"ion_formed": "N#C[C-]1OC1[SiH3]", "atom": "C", "deprotonation_enthalpy_kj_per_mol": 1534}

## N#Cc1ccc(C2OC2S)cc1

{"ion_formed": "N#Cc1ccc(C2OC2[S-])cc1", "atom": "S", "deprotonation_enthalpy_kj_per_mol": 1388}

## NC(=O)C1OC1C1CC1

{"ion_formed": "[NH-]C(=O)C1OC1C1CC1", "atom": "N", "deprotonation_enthalpy_kj_per_mol": 1502}
{"ion_formed": "NC(=O)[C-]1OC1C1CC1", "atom": "C", "deprotonation_enthalpy_kj_per_mol": 1592}

## NC(=O)C1OC1CCl

{"ion_formed": "[NH-]C(=O)C1OC1CCl", "atom": "N", "deprotonation_enthalpy_kj_per_mol": 1472}
{"ion_formed": "NC(=O)[C-]1OC1CCl", "atom": "C", "deprotonation_enthalpy_kj_per_mol": 1562}

## NC(=O)C1OC1F

{"ion_formed": "[NH-]C(=O)C1OC1F", "atom": "N", "deprotonation_enthalpy_kj_per_mol": 1471}
{"ion_formed": "NC(=O)[C-]1OC1F", "atom": "C", "deprotonation_enthalpy_kj_per_mol": 1552}

## NC(=O)C1OC1O

{"ion_formed": "NC(=O)C1OC1[O-]", "atom": "O", "deprotonation_enthalpy_kj_per_mol": 1422}
{"ion_formed": "[NH-]C(=O)C1OC1O", "atom": "N", "deprotonation_enthalpy_kj_per_mol": 1430}
{"ion_formed": "NC(=O)[C-]1OC1O", "atom": "C", "deprotonation_enthalpy_kj_per_mol": 1567}

## NC(=O)C1OC1c1ccc([N+](=O)[O-])cc1

{"ion_formed": "[NH-]C(=O)C1OC1c1ccc([N+](=O)[O-])cc1", "atom": "N", "deprotonation_enthalpy_kj_per_mol": 1458}
{"ion_formed": "NC(=O)[C-]1OC1c1ccc([N+](=O)[O-])cc1", "atom": "C", "deprotonation_enthalpy_kj_per_mol": 1541}

## NCC1OC1C1CO1

{"ion_formed": "[NH-]CC1OC1C1CO1", "atom": "N", "deprotonation_enthalpy_kj_per_mol": 1626}

## Nc1ccc(C2OC2c2ccncc2)cc1

{"ion_formed": "[NH-]c1ccc(C2OC2c2ccncc2)cc1", "atom": "N", "deprotonation_enthalpy_kj_per_mol": 1497}